# Computed reaction energies (isolated molecules, 298.15 K, from a machine-learned potential, ±3 kJ/mol)

reaction	ΔH (kJ/mol)	Gibbs energy of reaction (kJ/mol)
NC(Cl)Cc1ccc(Cl)cc1 + nitric acid (O[N+](=O)[O-]) → NC(Cl)Cc1ccc(Cl)cc1[N+](=O)[O-] + water (O)	-111	-103
NC(Cl)Cc1ccc(Cl)cc1 + chlorine (ClCl) → NC(Cl)Cc1ccc(Cl)cc1Cl + hydrogen chloride (Cl)	-120	-117
NC(Cl)Cc1ccc(Cl)cc1 + methane (C) → CCc1ccc(Cl)cc1 + NCCl	29	17
NC(Cl)Cc1ccc(Cl)cc1 → NC=Cc1ccc(Cl)cc1 + hydrogen chloride (Cl)	56	11
Clc1nc(Br)ns1 + hydrogen chloride (Cl) → Clc1nsc(Cl)n1 + hydrogen bromide (Br)	3	3
NCC(CO)C(=O)NCC=O + hydrogen ([H][H]) → NCC(CO)C(=O)NCCO	-64	-32
NCC(CO)C(=O)NCC=O + chlorine (ClCl) → NCC(Cl)(CO)C(=O)NCC=O + hydrogen chloride (Cl)	-121	-123
NCC(CO)C(=O)NCC=O + hydroxylamine (NO) → NCC(CO)C(=O)NCC=NO + water (O)	-34	-35
NCC(CO)C(=O)NCC=O → C=C(CN)C(=O)NCC=O + water (O)	49	-4
CC(=O)Oc1cc(C(C)(C)C)on1 + nitric acid (O[N+](=O)[O-]) → CC(=O)Oc1noc(C(C)(C)C)c1[N+](=O)[O-] + water (O)	-93	-83
CC(=O)Oc1cc(C(C)(C)C)on1 + chlorine (ClCl) → CC(C)(C)c1cc(OC(=O)CCl)no1 + hydrogen chloride (Cl)	-93	-90
CC(=O)Oc1cc(C(C)(C)C)on1 + methane (C) → CC(=O)Oc1cc(C)on1 + isobutane (CC(C)C)	20	10
CC(=O)Oc1cc(C(C)(C)C)on1 + water (O) → acetic acid (CC(=O)O) + CC(C)(C)c1cc(O)no1	-22	-27